Electron affinities of radicals (computed, gas phase, 298.15 K, ±2 kJ/mol)

| radical | anion | electron affinity (kJ/mol) |
| --- | --- | --- |
| [NH]C1=CC1C(F)(F)F | [NH-]C1=CC1C(F)(F)F | 214.2 |
| O=[N+]([O-])C[N]c1cccc(S)c1 | O=[N+]([O-])C[N-]c1cccc(S)c1 | 258.5 |
| O=[N+]([O-])CNc1cccc([S])c1 | O=[N+]([O-])CNc1cccc([S-])c1 | 249.8 |
| COC([O])=CC(=O)CBr | COC([O-])=CC(=O)CBr | 302.9 |
| CC#C[C](C)C#N | CC#C[C-](C)C#N | 153.0 |